Calculated enthalpies of isomers (isolated molecules, 298.15 K)

C10H12FNOS (±0.01 eV)

| isomer | enthalpy above the lowest of these (eV) |
| --- | --- |
| CO/C(Cc1ccc(F)cc1)=N\CS | 0.145 |
| CO/C(Cc1ccc(F)cc1)=N/CS | 0.000 |

C7H6N8OS (±0.03 eV)

| isomer | enthalpy above the lowest of these (eV) |
| --- | --- |
| O/N=C/C(=N\c1ccnnn1)c1nnc(S)[nH]1 | 3.245 |
| CN(C)c1nnc(C#N)c(Sc2nnno2)n1 | 2.801 |
| N#C[C@@H](S)N(/C=N/c1nnc[nH]1)c1ncon1 | 1.322 |
| CC(=O)N/C(=N\c1ncncn1)c1nnns1 | 0.000 |

C11H18O (±0.01 eV)

| isomer | enthalpy above the lowest of these (eV) |
| --- | --- |
| CC(C)CC(=O)/C=C\CC1CC1 | 0.082 |
| CC(C)CC(=O)/C=C/CC1CC1 | 0.000 |

C6H9F3O4 (±0.01 eV)

| isomer | enthalpy above the lowest of these (eV) |
| --- | --- |
| CO[C@@](O)(C[C@@H]1CO1)OC(F)(F)F | 0.005 |
| CO[C@@](O)(C[C@H]1CO1)OC(F)(F)F | 0.000 |

C4H8O4 (±0.016 eV)

| isomer | enthalpy above the lowest of these (eV) |
| --- | --- |
| COOCC(=O)OC | 2.840 |
| O=C(CCCO)OO | 2.073 |
| CO[C@@H](O)C(=O)CO | 0.574 |
| COCOC(=O)CO | 0.297 |
| O=C(CO)[C@@H](O)CO | 0.289 |
| COCOC(=O)OC | 0.183 |
| O=C(O)COCCO | 0.053 |
| O=C(CO)OCCO | 0.000 |

C8H7ClF3N3O (±0.011 eV)

| isomer | enthalpy above the lowest of these (eV) |
| --- | --- |
| FC(F)(F)O[C@@H]1CC[C@H](Cl)c2nncnc21 | 0.046 |
| FC(F)(F)O[C@@H]1CC[C@@H](Cl)c2nncnc21 | 0.000 |

C15H26N4OS (±0.04 eV)

| isomer | enthalpy above the lowest of these (eV) |
| --- | --- |
| C=C[C@@H]1CC[C@@H]2SOC[C@]12N(C=C)CN1CCC[C@H]1NN | 3.490 |
| C=C[C@@H]1[C@@H](S)[C@H](N(C)C)[C@@H]2[C@H](CCN[C@@H]2C#N)NC[C@H]1O | 2.177 |
| Cc1cccc(NC[C@@H]2CNCS[C@@](C)([C@@H](N)NO)C2)c1 | 1.561 |
| CC(C)[C@@H]1[C@@H](C(C)C)CS[C@H]1N(C)c1cncnc1NO | 1.479 |
| O=C(N[C@@H]1CNC[C@@H]2CCCC[C@H]21)N[C@@H]1CS[C@@H]2CN[C@H]12 | 0.087 |
| CCC(=O)Nc1cnc(N[C@@]2(CC)CCCCNCC2)s1 | 0.000 |

C17H22N3O2P (±0.04 eV)

| isomer | enthalpy above the lowest of these (eV) |
| --- | --- |
| CP(C)[C@@]1(NO)C[C@@H]2CC[C@@H](NC(=O)c3ccc(C#N)cc3)[C@@H]21 | 1.758 |
| CP(C)[C@@H]1CC[C@@](C(=O)c2ccccc2)([C@H](O)c2ncn[nH]2)C1 | 0.000 |